Enthalpies of isomers (computed, isolated molecules, 298.15 K):

**C16H28N2O2S (±0.9 kcal/mol)**

isomer	enthalpy above the lowest of these (kcal/mol)
NS(=O)(=O)[C@]12CCC[C@H]1[C@@H]1CCCCC[C@@]12CNC1CC1	47.6
C1C[C@H](CN[C@H]2OC[C@@H]3CSCC[C@@H]32)[C@@H]2COCN[C@@H]2C1	22.4
CS[C@]1(C(=O)O[C@@H]2CCNC2)CC[C@H]2CCNC[C@@H]2CC1	9.4
C[C@H]1OCC[C@]2(C(=O)N[C@@H]3CCNCSCC3)CCC[C@H]12	8.9
CC(C)[C@H]1CN[C@H](NC(=O)[C@H]2CC[C@H]3CCC[C@H]3O2)SC1	0.0

**C4H8N2O2S (±0.19 kcal/mol)**

isomer	enthalpy above the lowest of these (kcal/mol)
CSC/C=C/N[N+](=O)[O-]	1.3
CSC/C=C\N[N+](=O)[O-]	0.0

**C4H3N3 (±0.3 kcal/mol)**

isomer	enthalpy above the lowest of these (kcal/mol)
C#Cn1ccnn1	14.9
C#Cc1cnn[nH]1	0.0

**C8H11N (±0.4 kcal/mol)**

isomer	enthalpy above the lowest of these (kcal/mol)
C#C[C@H](CN)CC#CC	78.2
C#CN1CC[C@H](C=C)C1	66.8
C#C[C@H]1CCN(C=C)C1	60.2
C#CCC[C@H](C#N)CC	42.0
CC#CC[C@H](C#N)CC	39.0
c1ccn(C2CCC2)c1	26.9
CNCc1ccccc1	8.5
Cc1ccc(CN)cc1	0.0

**C13H15NO3 (±0.7 kcal/mol)**

isomer	enthalpy above the lowest of these (kcal/mol)
C#Cc1cccnc1CC(=O)COCOCC	64.0
Cc1nc(OCc2ccccc2CCO)co1	22.2
COc1cccc(C(=O)C2(NC(C)=O)CC2)c1	21.8
O=C(O)c1ccc(CO[C@]23CCC[C@H]2N3)cc1	17.7
O=C(Oc1ccncc1)[C@H]1CC[C@@H]2COC[C@@H]21	11.0
CC(=O)C[C@H]1C[C@@H]1Cc1cnccc1C(=O)O	10.0
CC(=O)[C@H]1C[C@@H](NC(=O)c2ccccc2)CO1	0.0

**C12H15ClO3 (±0.7 kcal/mol)**

isomer	enthalpy above the lowest of these (kcal/mol)
COC[C@H](Cc1ccc(Cl)cc1)OC(C)=O	5.1
CO[C@](O)(CCC(C)=O)c1ccc(Cl)cc1	3.8
COc1ccc([C@H](CCCl)OC(C)=O)cc1	2.0
COc1ccc(C[C@H](CCl)OC(C)=O)cc1	1.5
CC(=O)C[C@H](O)[C@@H](O)Cc1ccc(Cl)cc1	0.0

**C13H21F2N5O3 (±0.3 kcal/mol)**

isomer	enthalpy above the lowest of these (kcal/mol)
CC(C)(Oc1cccnn1)[C@]1([C@@H](N)O)CNCN1C(F)(F)CO	0.1
CC(C)(Oc1cccnn1)[C@]1([C@H](N)O)CNCN1C(F)(F)CO	0.0

**C9H15NO2 (±0.2 kcal/mol)**

isomer	enthalpy above the lowest of these (kcal/mol)
CC(C)[C@H]1CCC=C[C@H]1[N+](=O)[O-]	0.8
CC(C)[C@H]1CCC=C[C@@H]1[N+](=O)[O-]	0.0